**Enthalpies of homolysis of C#Cc1cc(SC)oc1C, calculated (isolated molecules, 298.15 K, from a machine-learned potential, ±0.5 kcal/mol)**

bond	radicals formed	enthalpy of homolysis (kcal/mol)
C-S	C#Cc1cc([S])oc1C + [CH3]	59.5
C-H	C#Cc1cc(SC)oc1[CH2] + [H]	84.7
C-S	C#Cc1c[c]oc1C + C[S]	94.0
C-H	C#Cc1cc(S[CH2])oc1C + [H]	95.8
C-C	C#Cc1[c]oc(SC)c1 + [CH3]	114.4
C-H	C#Cc1[c]c(SC)oc1C + [H]	121.0
C-H	[C]#Cc1cc(SC)oc1C + [H]	126.6
C-C	[C]#C + CSc1c[c]c(C)o1	147.3